## Computed vibrations (gas phase, harmonic)

### CS[C@H](NC(=O)[C@H]1C[C@@H]2OCS[C@@H]2N1)Nc1nc(O)co1, C11H16N4O4S2

Vibrational wavenumbers, cm⁻¹: 18, 25, 32, 53, 57, 68, 80, 99, 110, 130, 146, 189, 196, 200, 252, 264, 306, 329, 355, 374, 385, 420, 443, 450, 462, 494, 541, 559, 598, 603, 612, 629, 679, 682, 684, 704, 732, 738, 754, 760, 778, 821, 831, 858, 898, 920, 941, 965, 982, 984, 988, 1011, 1024, 1039, 1049, 1096, 1102, 1117, 1132, 1138, 1178, 1194, 1199, 1230, 1244, 1262, 1275, 1289, 1292, 1302, 1313, 1321, 1330, 1347, 1354, 1368, 1384, 1386, 1422, 1438, 1474, 1487, 1501, 1515, 1540, 1558, 1663, 1719, 1734, 3031, 3034, 3050, 3068, 3116, 3118, 3127, 3138, 3139, 3148, 3165, 3331, 3534, 3568, 3591, 3833
Zero-point energy: 7.885 eV
Entropy at 298.15 K (vibrations below 60 cm^-1 counted as 60): 622.8 J/(mol K)
Rotational constants (GHz): 0.755, 0.099, 0.096

### CS[C@H](NC(=O)[C@@H]1C[C@H]2OCS[C@@H]2N1)Nc1nc(O)co1, C11H16N4O4S2

Vibrational wavenumbers, cm⁻¹: 11, 30, 34, 44, 51, 62, 75, 95, 110, 150, 157, 180, 186, 222, 237, 259, 265, 297, 317, 339, 366, 390, 411, 420, 463, 480, 502, 510, 592, 599, 618, 625, 663, 681, 687, 716, 722, 737, 754, 764, 776, 803, 812, 894, 928, 946, 962, 980, 987, 996, 1010, 1030, 1035, 1062, 1081, 1092, 1111, 1132, 1160, 1165, 1174, 1185, 1193, 1226, 1230, 1262, 1273, 1277, 1293, 1303, 1321, 1328, 1336, 1362, 1364, 1374, 1398, 1410, 1430, 1470, 1472, 1488, 1504, 1515, 1550, 1560, 1654, 1722, 1740, 2987, 3045, 3050, 3052, 3063, 3075, 3120, 3132, 3142, 3151, 3152, 3332, 3457, 3566, 3614, 3842
Zero-point energy: 7.872 eV
Entropy at 298.15 K (vibrations below 60 cm^-1 counted as 60): 629.7 J/(mol K)
Rotational constants (GHz): 0.449, 0.121, 0.105

### CS[C@H](NC(C)=O)Oc1noc(F)c1S(C)(=O)=O, C8H11FN2O5S2

Vibrational wavenumbers, cm⁻¹: 10, 29, 39, 46, 58, 72, 74, 95, 118, 131, 159, 164, 199, 221, 234, 244, 265, 284, 327, 372, 376, 384, 436, 472, 512, 529, 538, 556, 596, 621, 638, 659, 728, 733, 759, 763, 792, 835, 904, 952, 967, 980, 983, 991, 1009, 1016, 1061, 1110, 1163, 1183, 1218, 1248, 1301, 1356, 1357, 1368, 1384, 1392, 1408, 1458, 1465, 1476, 1477, 1491, 1496, 1498, 1544, 1574, 1698, 1774, 3052, 3057, 3059, 3133, 3145, 3150, 3162, 3166, 3171, 3177, 3613
Zero-point energy: 5.595 eV
Entropy at 298.15 K (vibrations below 60 cm^-1 counted as 60): 609.1 J/(mol K)
Rotational constants (GHz): 0.513, 0.228, 0.208